## Tautomers (computed, gas phase, 298.15 K, from a machine-learned potential, ±2 kJ/mol)

tautomer A: tautomer B | ΔH (A to B) (kJ/mol) | ΔG (A to B) (kJ/mol)
N=C(O)CC(=O)OCc1ccccc1: NC(=O)CC(=O)OCc1ccccc1 | -53.2 | -55.4
NC(O)=CC(=O)OCc1ccccc1: NC(=O)CC(=O)OCc1ccccc1 | -30.2 | -33.9
N=C(O)C=C(O)OCc1ccccc1: NC(=O)CC(=O)OCc1ccccc1 | -126.0 | -129.8
NC(=O)C=C(O)OCc1ccccc1: NC(=O)CC(=O)OCc1ccccc1 | -43.6 | -45.0
NC(O)=COC(=O)CBr: NC(=O)COC(=O)CBr | -103.3 | -102.8
NC(O)=COC(O)=CBr: NC(=O)COC(=O)CBr | -201.6 | -203.1
NC(=O)COC(O)=CBr: NC(=O)COC(=O)CBr | -95.0 | -95.8
N=C(O)COC(=O)CBr: NC(=O)COC(=O)CBr | -51.0 | -52.5
NC(=O)COC(=O)C=C(O)O: NC(=O)COC(=O)CC(=O)O | -40.9 | -42.0
NC(=O)COC(O)=CC(=O)O: NC(=O)COC(=O)CC(=O)O | -45.5 | -46.7
NC(O)=COC(=O)CC(=O)O: NC(=O)COC(=O)CC(=O)O | -104.8 | -104.7
NC(O)=COC(O)=CC(=O)O: NC(=O)COC(=O)CC(=O)O | -158.1 | -160.2
NC(O)=COC(=O)C=C(N)O: NC(=O)COC(=O)CC(N)=O | -136.0 | -137.5
N=C(O)COC(=O)C=C(N)O: NC(=O)COC(=O)CC(N)=O | -81.6 | -84.9
N=C(O)COC(O)=CC(N)=O: NC(=O)COC(=O)CC(N)=O | -120.9 | -123.1
NC(=O)CC(=O)OC=C(N)O: NC(=O)COC(=O)CC(N)=O | -104.6 | -104.5
NC(O)=COC(=O)CC1CC1: NC(=O)COC(=O)CC1CC1 | -103.2 | -102.4
N=C(O)COC(=O)CC1CC1: NC(=O)COC(=O)CC1CC1 | -49.3 | -49.7
NC(O)=COC(O)=CC1CC1: NC(=O)COC(=O)CC1CC1 | -207.0 | -206.8
N=C(O)COC(O)=CC1CC1: NC(=O)COC(=O)CC1CC1 | -153.3 | -152.5
N=C(O)COC(=O)CCc1ccccc1: NC(=O)COC(=O)CCc1ccccc1 | -54.1 | -54.4
NC(O)=COC(O)=CCc1ccccc1: NC(=O)COC(=O)CCc1ccccc1 | -214.7 | -212.3
N=C(O)COC(O)=CCc1ccccc1: NC(=O)COC(=O)CCc1ccccc1 | -164.8 | -163.1
NC(=O)COC(O)=CCc1ccccc1: NC(=O)COC(=O)CCc1ccccc1 | -114.7 | -114.9
N=C(O)COC(O)=CON=O: NC(=O)COC(=O)CON=O | -155.8 | -156.9
NC(=O)COC(O)=CON=O: NC(=O)COC(=O)CON=O | -103.4 | -103.0
N=C(O)COC(=O)CON=O: NC(=O)COC(=O)CON=O | -50.1 | -51.9
NC(O)=COC(O)=CON=O: NC(=O)COC(=O)CON=O | -210.5 | -210.0
NC(=O)COC(O)C=S: NC(=O)COC(=O)CS | -119.4 | -120.7
N=C(O)COC(O)C=S: NC(=O)COC(=O)CS | -165.7 | -167.4
NC(=O)COC(O)=CS: NC(=O)COC(=O)CS | -90.9 | -91.6
NC(O)=COC(=O)CS: NC(=O)COC(=O)CS | -108.1 | -106.6